Isomers, calculated (isolated molecules, 298.15 K, ±0.9 kJ/mol)

C11H10O

isomer,relative enthalpy (kJ/mol)
C=Cc1cccc(/C=C/C=O)c1,0
C=Cc1cccc(/C=C\C=O)c1,16

C16H20N4O4

isomer,relative enthalpy (kJ/mol)
CCO[C@H]1C[C@](NO)(OC(=O)c2nccc3cccc(NC)c23)N1,0
CCO[C@H]1C[C@@](NO)(OC(=O)c2nccc3cccc(NC)c23)N1,7

C5H8BNO6

isomer,relative enthalpy (kJ/mol)
CC(=O)O/C=N\OC(=O)CB(O)O,0
CC(=O)O/C=N/OC(=O)CB(O)O,3

C6H9NO5

isomer,relative enthalpy (kJ/mol)
COC(=O)[C@H]1CO[C@H]([N+](=O)[O-])C1,0
COC(=O)[C@H]1CO[C@@H]([N+](=O)[O-])C1,1

C10H10ClF2N

isomer,relative enthalpy (kJ/mol)
C/N=C(\Cc1ccc(Cl)cc1)C(F)F,0
C/N=C(/Cc1ccc(Cl)cc1)C(F)F,14

C6H10ClF2NO

isomer,relative enthalpy (kJ/mol)
CO/C(CC(F)F)=N/CCCl,0
CO/C(CC(F)F)=N\CCCl,20

C7H8O

isomer,relative enthalpy (kJ/mol)
C=C/C=C/C(=O)C=C,0
C#CCCC(=O)C=C,68
CC#CC(=O)C1CC1,81
C#CCC(=C)/C=C/O,110
C#CC(=O)CC1CC1,116
C#C/C=C/OCC=C,159
C#CC1=C[C@H](OC)C1,195
C1=C[C@@H]2[C@H]1[C@H]2[C@H]1CO1,243

C7H12F3N

isomer,relative enthalpy (kJ/mol)
CN(C)[C@H]1CC[C@@H]1C(F)(F)F,0
CN(C)[C@H]1CC[C@H]1C(F)(F)F,11